One bond to hydrogen stretched or pressed, computed positions (bohr) and forces (hartree/bohr, ±0.00018). Atoms in the order of the SMILES, hydrogens last

molecule	bond	relaxed length (bohr)	length (bohr)	force on H, away from its neighbour (hartree/bohr)	energy above the relaxed shape (hartree)
CC#CCC(=O)/N=C/c1ccc(OC)cc1	C10–H23	2.046	2.659	-0.0919	0.0381
CC(=O)C(=O)O	C1–H8	2.058	2.675	-0.0888	0.0370

CC#CCC(=O)/N=C/c1ccc(OC)cc1:

Positions:
C1 -7.407 -5.286 0.279
C2 -6.211 -4.514 -2.084
C3 -5.238 -3.863 -4.037
C4 -3.996 -3.081 -6.376
C5 -1.237 -2.421 -5.970
O6 0.438 -3.265 -7.273
N7 -0.843 -0.622 -4.052
C8 0.988 -1.057 -2.541
C9 1.714 0.684 -0.536
C10 3.767 0.103 0.995
C11 4.541 1.729 2.915
C12 3.220 3.970 3.301
O13 3.794 5.694 5.100
C14 5.891 5.160 6.678
C15 1.139 4.569 1.775
C16 0.396 2.947 -0.120
H17 -7.488 -7.337 0.421
H18 -9.327 -4.558 0.393
H19 -6.353 -4.571 1.893
H20 -4.927 -1.397 -7.124
H21 -4.085 -4.558 -7.801
H22 2.096 -2.795 -2.705
H23 5.097 -2.164 0.595
H24 6.144 1.231 4.069
H25 7.624 4.999 5.575
H26 6.041 6.747 7.967
H27 5.589 3.426 7.750
H28 0.150 6.321 2.127
H29 -1.208 3.387 -1.304

Forces:
C1 -0.0003 -0.0006 -0.0003
C2 -0.0001 0.0000 0.0002
C3 0.0002 0.0002 -0.0002
C4 -0.0006 0.0001 0.0001
C5 0.0001 0.0004 0.0006
O6 0.0003 -0.0002 -0.0004
N7 -0.0006 0.0006 -0.0003
C8 0.0000 -0.0013 -0.0008
C9 0.0027 -0.0073 -0.0028
C10 0.0393 -0.0659 -0.0107
C11 0.0049 -0.0064 0.0000
C12 -0.0016 0.0008 -0.0010
O13 0.0005 -0.0008 0.0001
C14 -0.0004 0.0006 0.0003
C15 -0.0007 0.0007 -0.0002
C16 0.0017 0.0006 0.0022
H17 0.0001 0.0004 0.0000
H18 0.0000 0.0000 0.0000
H19 0.0002 0.0001 0.0002
H20 0.0002 -0.0002 0.0000
H21 0.0000 0.0000 -0.0001
H22 0.0000 0.0007 0.0005
H23 -0.0463 0.0783 0.0134
H24 -0.0002 0.0005 0.0001
H25 0.0002 0.0000 0.0000
H26 0.0000 -0.0004 -0.0003
H27 0.0000 -0.0001 0.0000
H28 0.0002 -0.0004 -0.0001
H29 0.0000 -0.0005 -0.0004

pyruvic acid (CC(=O)C(=O)O):

Positions:
C1 -1.137 2.422 0.387
C2 0.175 -0.024 0.861
O3 0.934 -0.746 2.896
C4 0.595 -1.758 -1.434
O5 -0.098 -1.221 -3.521
O6 1.798 -3.886 -0.843
H7 -2.993 2.055 -0.427
H8 0.228 3.818 -1.442
H9 -1.302 3.474 2.136
H10 2.117 -3.813 0.963

Forces:
C1 0.0370 0.0359 -0.0495
C2 0.0032 0.0040 -0.0060
O3 -0.0004 0.0008 0.0015
C4 -0.0006 0.0001 -0.0004
O5 -0.0001 -0.0006 -0.0002
O6 0.0000 -0.0001 0.0003
H7 0.0031 0.0033 -0.0043
H8 -0.0449 -0.0468 0.0607
H9 0.0027 0.0036 -0.0019
H10 0.0000 -0.0001 -0.0001